Calculated enthalpies of isomers of C8H11ClN2S (gas phase, 298.15 K, machine-learned potential, ±2 kJ/mol)

isomer: relative enthalpy (kJ/mol)
- CS[C@H](Cl)[C@@H](C)c1cnccn1: 0
- Clc1ccn(C[C@H]2CSCN2)c1: 36